## Tautomers, calculated (gas phase, 298.15 K, ±0.4 kcal/mol)

tautomer A	tautomer B	ΔH (A to B) (kcal/mol)	ΔG (A to B) (kcal/mol)
CC(C)(CF)C(N)=O	CC(C)(CF)C(=N)O	13.6	13.8
CC(C)(CN)C(N)=O	CC(C)(CN)C(=N)O	11.1	11.5
CC(C)(CN)CC(=O)O	CC(C)(C=C(O)O)CN	20.9	20.6
CC(C)(CN)CC=O	CC(C)(C=CO)CN	4.5	5.4